**Reaction energies, calculated (isolated molecules, 298.15 K, ±0.03 eV)**

reaction	ΔH (eV)	ΔG (eV)	log10 K
CP(C)C1CCCNC1 + ClCl ⇌ CP(CCl)C1CCCNC1 + Cl	-1.104	-1.065	18.0
CP(C)C1CCCNC1 + ClCl ⇌ CP(C)C1CCCNC1Cl + Cl	-1.364	-1.348	22.8
CP(C)C1CCCOC1 + ClCl ⇌ CP(C)C1CCCOC1Cl + Cl	-1.453	-1.405	23.8
CP(C)C1CCCOC1 + ClCl ⇌ CP(C)C1COCCC1Cl + Cl	-1.311	-1.270	21.5